Conformers, computed (isolated molecules, atoms numbered as in the SMILES, hydrogens last, from a machine-learned potential, ±0.4 kJ/mol)

CO[C@@]12CCCCN[C@@H]1O[C@@H](O)C2:

conformer: shape | ΔE (kJ/mol)
1: C1-O2-C3-C4 52°; O10-C11-O12-H28 65°; hydrogen bond O12-H···O2 2.08 Å | 0.00
2: C1-O2-C3-C4 61°; O10-C11-O12-H28 -53° | 12.34
3: C1-O2-C3-C4 58°; O10-C11-O12-H28 56° | 15.98
4: C1-O2-C3-C4 -79°; O10-C11-O12-H28 69°; hydrogen bond O12-H···O2 2.09 Å | 17.64
5: C1-O2-C3-C4 -179°; O10-C11-O12-H28 57° | 18.94

CO[C@@]12CCCCN[C@@H]1O[C@H](O)C2:

1: C1-O2-C3-C4 -52°; O10-C11-O12-H28 68° | 0.00
2: C1-O2-C3-C4 61°; O10-C11-O12-H28 -45°; hydrogen bond O12-H···N8 2.13 Å | 0.48
3: C1-O2-C3-C4 178°; O10-C11-O12-H28 60° | 1.40
4: C1-O2-C3-C4 -53°; O10-C11-O12-H28 -54° | 2.40
5: C1-O2-C3-C4 53°; O10-C11-O12-H28 64° | 7.26

CO[C@@]12CCCCN[C@H]1O[C@@H](O)C2:

1: C1-O2-C3-C4 54°; O10-C11-O12-H28 59°; hydrogen bond O12-H···O2 2.09 Å | 0.00
2: C1-O2-C3-C4 -178°; O10-C11-O12-H28 -59° | 2.02
3: C1-O2-C3-C4 -40°; O10-C11-O12-H28 66°; hydrogen bond O12-H···O2 2.02 Å | 5.12
4: C1-O2-C3-C4 -177°; O10-C11-O12-H28 -61° | 9.04
5: C1-O2-C3-C4 80°; O10-C11-O12-H28 -41° | 14.46